Electron affinities of radicals, computed (gas phase, 298.15 K, ±0.03 eV):

radical	anion	electron affinity (eV)
[CH2]C(=O)Oc1cc(Cc2ccccc2)no1	[CH2-]C(=O)Oc1cc(Cc2ccccc2)no1	2.624
CN=C([CH]C=O)C(F)(F)F	CN=C([CH-]C=O)C(F)(F)F	3.072
[O]C(=O)CCOC(=O)Cc1ccc(F)cc1	O=C([O-])CCOC(=O)Cc1ccc(F)cc1	3.855
O=C(O)[CH]COC(=O)Cc1ccc(F)cc1	O=C(O)[CH-]COC(=O)Cc1ccc(F)cc1	2.545
O=C(O)CCOC(=O)[CH]c1ccc(F)cc1	O=C(O)CCOC(=O)[CH-]c1ccc(F)cc1	2.688